Heats of reaction (calculated, gas phase, 298.15 K, from a machine-learned potential, ±0.02 eV)

reaction	type	ΔH (eV)	ΔG (eV)	log10 K
NCNCS + chlorine, ClCl -> NC(Cl)NCS + hydrogen chloride, Cl	chlorination of a saturated carbon	-1.536	-1.505	25.4